Effects of one substituent (computed, gas phase, 298.15 K, from a machine-learned potential, ±2 kJ/mol)

Bond dissociation enthalpy

substituent: molecule | product | bond dissociation enthalpy (kJ/mol)
fluoromethyl: OCCc1ccc(CF)cc1 | OCCc1c[c]c(CF)cc1 + [H] | 470.7
propynyl: CC#Cc1ccc(CCO)cc1 | CC#Cc1[c]cc(CCO)cc1 + [H] | 475.7
cyano: N#Cc1ccc(CCO)cc1 | N#Cc1[c]cc(CCO)cc1 + [H] | 478.8
hydroxy: OCCc1ccc(O)cc1 | OCCc1c[c]c(O)cc1 + [H] | 473.8
methyl: Cc1ccc(CCO)cc1 | Cc1[c]cc(CCO)cc1 + [H] | 470.6
nitro: O=[N+]([O-])c1ccc(CCO)cc1 | O=[N+]([O-])c1[c]cc(CCO)cc1 + [H] | 483.2
methoxy: COc1ccc(CCO)cc1 | COc1[c]cc(CCO)cc1 + [H] | 470.9
allyl: C=CCc1ccc(CCO)cc1 | C=CCc1[c]cc(CCO)cc1 + [H] | 471.2

carboxy: C#Cc1c[nH]c2cc(C(=O)O)ccc12 | C#Cc1c[nH]c2[c]c(C(=O)O)ccc12 + [H] | 480.9
bromo: C#Cc1c[nH]c2cc(Br)ccc12 | C#Cc1c[nH]c2[c]c(Br)ccc12 + [H] | 480.9
vinyl: C#Cc1c[nH]c2cc(C=C)ccc12 | C#Cc1c[nH]c2[c]c(C=C)ccc12 + [H] | 475.5
acetoxy: C#Cc1c[nH]c2cc(OC(C)=O)ccc12 | C#Cc1c[nH]c2[c]c(OC(C)=O)ccc12 + [H] | 476.5
methylthio: C#Cc1c[nH]c2cc(SC)ccc12 | C#Cc1c[nH]c2[c]c(SC)ccc12 + [H] | 478.5
methylsulfonyl: C#Cc1c[nH]c2cc(S(C)(=O)=O)ccc12 | C#Cc1c[nH]c2[c]c(S(C)(=O)=O)ccc12 + [H] | 484.2
tert-butyl: C#Cc1c[nH]c2cc(C(C)(C)C)ccc12 | C#Cc1c[nH]c2[c]c(C(C)(C)C)ccc12 + [H] | 470.2
phenyl: C#Cc1c[nH]c2cc(-c3ccccc3)ccc12 | C#Cc1c[nH]c2[c]c(-c3ccccc3)ccc12 + [H] | 475.6
methyl: C#Cc1c[nH]c2cc(C)ccc12 | C#Cc1c[nH]c2[c]c(C)ccc12 + [H] | 475.7
aminomethyl: C#Cc1c[nH]c2cc(CN)ccc12 | C#Cc1c[nH]c2[c]c(CN)ccc12 + [H] | 476.0
carbamoyl: C#Cc1c[nH]c2cc(C(N)=O)ccc12 | C#Cc1c[nH]c2[c]c(C(N)=O)ccc12 + [H] | 472.7
hydroxymethyl: C#Cc1c[nH]c2cc(CO)ccc12 | C#Cc1c[nH]c2[c]c(CO)ccc12 + [H] | 478.7
cyano: C#Cc1c[nH]c2cc(C#N)ccc12 | C#Cc1c[nH]c2[c]c(C#N)ccc12 + [H] | 483.0
cyclopropyl: C#Cc1c[nH]c2cc(C3CC3)ccc12 | C#Cc1c[nH]c2[c]c(C3CC3)ccc12 + [H] | 473.9
nitro: C#Cc1c[nH]c2cc([N+](=O)[O-])ccc12 | C#Cc1c[nH]c2[c]c([N+](=O)[O-])ccc12 + [H] | 487.4
acetamido: C#Cc1c[nH]c2cc(NC(C)=O)ccc12 | C#Cc1c[nH]c2[c]c(NC(C)=O)ccc12 + [H] | 478.0
amino: C#Cc1c[nH]c2cc(N)ccc12 | C#Cc1c[nH]c2[c]c(N)ccc12 + [H] | 479.0
benzyl: C#Cc1c[nH]c2cc(Cc3ccccc3)ccc12 | C#Cc1c[nH]c2[c]c(Cc3ccccc3)ccc12 + [H] | 475.4
methoxycarbonyl: C#Cc1c[nH]c2cc(C(=O)OC)ccc12 | C#Cc1c[nH]c2[c]c(C(=O)OC)ccc12 + [H] | 480.6
ethyl: C#Cc1c[nH]c2cc(CC)ccc12 | C#Cc1c[nH]c2[c]c(CC)ccc12 + [H] | 475.2
trifluoromethyl: C#Cc1c[nH]c2cc(C(F)(F)F)ccc12 | C#Cc1c[nH]c2[c]c(C(F)(F)F)ccc12 + [H] | 482.1
dimethylamino: C#Cc1c[nH]c2cc(N(C)C)ccc12 | C#Cc1c[nH]c2[c]c(N(C)C)ccc12 + [H] | 471.6
hydroxy: C#Cc1c[nH]c2cc(O)ccc12 | C#Cc1c[nH]c2[c]c(O)ccc12 + [H] | 480.9
H: C#Cc1c[nH]c2ccccc12 | C#Cc1c[nH]c2[c]cccc12 + [H] | 475.3
formyl: C#Cc1c[nH]c2cc(C=O)ccc12 | C#Cc1c[nH]c2[c]c(C=O)ccc12 + [H] | 480.1
ethynyl: C#Cc1ccc2c(C#C)c[nH]c2c1 | C#Cc1[c]c2[nH]cc(C#C)c2cc1 + [H] | 481.0
isopropyl: C#Cc1c[nH]c2cc(C(C)C)ccc12 | C#Cc1c[nH]c2[c]c(C(C)C)ccc12 + [H] | 474.0
fluoro: C#Cc1c[nH]c2cc(F)ccc12 | C#Cc1c[nH]c2[c]c(F)ccc12 + [H] | 487.0
methoxy: C#Cc1c[nH]c2cc(OC)ccc12 | C#Cc1c[nH]c2[c]c(OC)ccc12 + [H] | 476.9
acetyl: C#Cc1c[nH]c2cc(C(C)=O)ccc12 | C#Cc1c[nH]c2[c]c(C(C)=O)ccc12 + [H] | 474.3
mercapto: C#Cc1c[nH]c2cc(S)ccc12 | C#Cc1c[nH]c2[c]c(S)ccc12 + [H] | 477.1
chloro: C#Cc1c[nH]c2cc(Cl)ccc12 | C#Cc1c[nH]c2[c]c(Cl)ccc12 + [H] | 483.1

Deprotonation enthalpy

substituent: molecule | product | deprotonation enthalpy (kJ/mol)
phenyl: CC(=O)NCNC(=O)Cc1ccccc1 | CC(=O)NC[N-]C(=O)Cc1ccccc1 | 1455.9
methylperoxy: COOCC(=O)NCNC(C)=O | COOCC(=O)[N-]CNC(C)=O | 1465.8
dimethoxyphosphoryl: COP(=O)(CC(=O)NCNC(C)=O)OC | COP(=O)(CC(=O)[N-]CNC(C)=O)OC | 1447.7
bromo: CC(=O)NCNC(=O)CBr | CC(=O)NC[N-]C(=O)CBr | 1437.3
cyano: CC(=O)NCNC(=O)CC#N | CC(=O)NC[N-]C(=O)CC#N | 1418.2
nitro: CC(=O)NCNC(=O)C[N+](=O)[O-] | CC(=O)NC[N-]C(=O)C[N+](=O)[O-] | 1409.4
formyl: CC(=O)NCNC(=O)CC=O | CC(=O)NC[N-]C(=O)CC=O | 1431.8
cyclopropyl: CC(=O)NCNC(=O)CC1CC1 | CC(=O)NC[N-]C(=O)CC1CC1 | 1465.2
4-fluorophenyl: CC(=O)NCNC(=O)Cc1ccc(F)cc1 | CC(=O)NC[N-]C(=O)Cc1ccc(F)cc1 | 1446.6
benzyl: CC(=O)NCNC(=O)CCc1ccccc1 | CC(=O)NC[N-]C(=O)CCc1ccccc1 | 1460.7
isopropyl: CC(=O)NCNC(=O)CC(C)C | CC(=O)NC[N-]C(=O)CC(C)C | 1463.1
4-methoxyphenyl: COc1ccc(CC(=O)NCNC(C)=O)cc1 | COc1ccc(CC(=O)[N-]CNC(C)=O)cc1 | 1458.0
H: CC(=O)NCNC(C)=O | CC(=O)[N-]CNC(C)=O | 1468.0
methyl: CCC(=O)NCNC(C)=O | CCC(=O)[N-]CNC(C)=O | 1466.2
tert-butyl: CC(=O)NCNC(=O)CC(C)(C)C | CC(=O)NC[N-]C(=O)CC(C)(C)C | 1462.3
methoxy: COCC(=O)NCNC(C)=O | COCC(=O)[N-]CNC(C)=O | 1463.8
methylsulfonyl: CC(=O)NCNC(=O)CS(C)(=O)=O | CC(=O)NC[N-]C(=O)CS(C)(=O)=O | 1408.8
aminomethyl: CC(=O)NCNC(=O)CCN | CC(=O)NC[N-]C(=O)CCN | 1470.1
chloro: CC(=O)NCNC(=O)CCl | CC(=O)NC[N-]C(=O)CCl | 1445.4
trifluoromethyl: CC(=O)NCNC(=O)CC(F)(F)F | CC(=O)NC[N-]C(=O)CC(F)(F)F | 1429.7
hydroxymethyl: CC(=O)NCNC(=O)CCO | CC(=O)NC[N-]C(=O)CCO | 1433.6
mercapto: CC(=O)NCNC(=O)CS | CC(=O)NC[N-]C(=O)CS | 1436.5
hydroxy: CC(=O)NCNC(=O)CO | CC(=O)NC[N-]C(=O)CO | 1432.5
amino: CC(=O)NCNC(=O)CN | CC(=O)NC[N-]C(=O)CN | 1457.7
ethyl: CCCC(=O)NCNC(C)=O | CCCC(=O)[N-]CNC(C)=O | 1465.0
carbamoyl: CC(=O)NCNC(=O)CC(N)=O | CC(=O)NC[N-]C(=O)CC(N)=O | 1419.5
carboxy: CC(=O)NCNC(=O)CC(=O)O | CC(=O)NC[N-]C(=O)CC(=O)O | 1443.9
dimethylamino: CC(=O)NCNC(=O)CN(C)C | CC(=O)NC[N-]C(=O)CN(C)C | 1470.1
4-cyanophenyl: CC(=O)NCNC(=O)Cc1ccc(C#N)cc1 | CC(=O)NC[N-]C(=O)Cc1ccc(C#N)cc1 | 1425.6
acetamido: CC(=O)NCNC(=O)CNC(C)=O | CC(=O)NC[N-]C(=O)CNC(C)=O | 1437.6
methylsulfinyl: CC(=O)NCNC(=O)CS(C)=O | CC(=O)NC[N-]C(=O)CS(C)=O | 1424.3
acetoxy: CC(=O)NCNC(=O)COC(C)=O | CC(=O)NC[N-]C(=O)COC(C)=O | 1459.3
fluoro: CC(=O)NCNC(=O)CF | CC(=O)NC[N-]C(=O)CF | 1452.7
vinyl: C=CCC(=O)NCNC(C)=O | C=CCC(=O)[N-]CNC(C)=O | 1456.0
methoxycarbonyl: COC(=O)CC(=O)NCNC(C)=O | COC(=O)CC(=O)[N-]CNC(C)=O | 1448.8
2-thienyl: CC(=O)NCNC(=O)Cc1cccs1 | CC(=O)NC[N-]C(=O)Cc1cccs1 | 1451.9
nitrosooxy: CC(=O)NCNC(=O)CON=O | CC(=O)NC[N-]C(=O)CON=O | 1435.6
methylthio: CSCC(=O)NCNC(C)=O | CSCC(=O)[N-]CNC(C)=O | 1455.7
ethynyl: C#CCC(=O)NCNC(C)=O | C#CCC(=O)[N-]CNC(C)=O | 1456.0